Reaction energies, calculated (isolated molecules, 298.15 K, ±3 kJ/mol):

{"reaction": "ON1CCOC(F)C1 + chlorine, ClCl = ON1CCOC(F)(Cl)C1 + hydrogen chloride, Cl", "delta_h_kj_per_mol": -138.6}
{"reaction": "ON1CCOC(S)C1 + chlorine, ClCl = ON1CC(S)OCC1Cl + hydrogen chloride, Cl", "delta_h_kj_per_mol": -135.0}
{"reaction": "ON1CCOCC1 + chlorine, ClCl = ON1CCOC(Cl)C1 + hydrogen chloride, Cl", "delta_h_kj_per_mol": -134.0}
{"reaction": "SC1CN(Cc2ccccc2)CCO1 + nitric acid, O[N+](=O)[O-] = O=[N+]([O-])c1cccc(CN2CCOC(S)C2)c1 + water, O", "delta_h_kj_per_mol": -127.3}
{"reaction": "SC1CN(Cl)CCO1 + chlorine, ClCl = SC1(Cl)CN(Cl)CCO1 + hydrogen chloride, Cl", "delta_h_kj_per_mol": -128.1}
{"reaction": "SC1CN(S)CCO1 + chlorine, ClCl = SC1CN(S)C(Cl)CO1 + hydrogen chloride, Cl", "delta_h_kj_per_mol": -144.9}
{"reaction": "c1ccc(C2CN(c3ccccc3)CCO2)cc1 + nitric acid, O[N+](=O)[O-] = O=[N+]([O-])c1ccc(N2CCOC(c3ccccc3)C2)cc1 + water, O", "delta_h_kj_per_mol": -155.2}
{"reaction": "c1ccc(CC2CN(C3CC3)CCO2)cc1 + methane, C = CC1CN(C2CC2)CCO1 + toluene, Cc1ccccc1", "delta_h_kj_per_mol": 10.7}